Calculated enthalpies of homolysis (isolated molecules, 298.15 K, some bonds left out, ±0.02 eV):

NC(C=O)NC(=O)c1ccccc1

bond	radicals formed	enthalpy of homolysis (eV)
C-N	amino radical, [NH2] + O=C[CH]NC(=O)c1ccccc1	3.038
C-C	N[CH]NC(=O)c1ccccc1 + formyl radical, [CH]=O	3.407
C-N	N[CH]C=O + [NH]C(=O)c1ccccc1	3.227
C-N	[NH]C(N)C=O + O=[C]c1ccccc1	4.290
C-C	NC(C=O)N[C]=O + phenyl radical, [c]1ccccc1	4.438
N-H	[NH]C(C=O)NC(=O)c1ccccc1 + hydrogen atom, [H]	4.485
C-H	N[C](C=O)NC(=O)c1ccccc1 + hydrogen atom, [H]	3.102
C-H	NC([C]=O)NC(=O)c1ccccc1 + hydrogen atom, [H]	4.058
N-H	NC(C=O)[N]C(=O)c1ccccc1 + hydrogen atom, [H]	4.742
C-H	NC(C=O)NC(=O)c1[c]cccc1 + hydrogen atom, [H]	4.822
C-H	NC(C=O)NC(=O)c1c[c]ccc1 + hydrogen atom, [H]	4.893
C-H	NC(C=O)NC(=O)c1cc[c]cc1 + hydrogen atom, [H]	4.896

NC(CO)NC(=O)c1ccccc1

bond	radicals formed	enthalpy of homolysis (eV)
C-N	amino radical, [NH2] + O=C(N[CH]CO)c1ccccc1	3.637
C-C	N[CH]NC(=O)c1ccccc1 + [CH2]O	3.606
C-O	[CH2]C(N)NC(=O)c1ccccc1 + hydroxyl radical, [OH]	4.195
C-N	N[CH]CO + [NH]C(=O)c1ccccc1	4.026
C-N	[NH]C(N)CO + O=[C]c1ccccc1	4.234
C-C	NC(CO)N[C]=O + phenyl radical, [c]1ccccc1	4.406
N-H	[NH]C(CO)NC(=O)c1ccccc1 + hydrogen atom, [H]	4.400
C-H	N[C](CO)NC(=O)c1ccccc1 + hydrogen atom, [H]	3.984
C-H	NC([CH]O)NC(=O)c1ccccc1 + hydrogen atom, [H]	4.052
O-H	NC(C[O])NC(=O)c1ccccc1 + hydrogen atom, [H]	4.605
N-H	NC(CO)[N]C(=O)c1ccccc1 + hydrogen atom, [H]	4.604
C-H	NC(CO)NC(=O)c1[c]cccc1 + hydrogen atom, [H]	4.801
C-H	NC(CO)NC(=O)c1c[c]ccc1 + hydrogen atom, [H]	4.855
C-H	NC(CO)NC(=O)c1cc[c]cc1 + hydrogen atom, [H]	4.903

NC(Cl)NC(=O)c1ccccc1

bond	radicals formed	enthalpy of homolysis (eV)
C-N	amino radical, [NH2] + O=C(N[CH]Cl)c1ccccc1	3.724
C-Cl	N[CH]NC(=O)c1ccccc1 + chlorine atom, [Cl]	3.448
C-N	N[CH]Cl + [NH]C(=O)c1ccccc1	3.971
C-N	[NH]C(N)Cl + O=[C]c1ccccc1	4.085
C-C	NC(Cl)N[C]=O + phenyl radical, [c]1ccccc1	4.441
N-H	[NH]C(Cl)NC(=O)c1ccccc1 + hydrogen atom, [H]	4.445
C-H	N[C](Cl)NC(=O)c1ccccc1 + hydrogen atom, [H]	3.999
N-H	NC(Cl)[N]C(=O)c1ccccc1 + hydrogen atom, [H]	4.581
C-H	NC(Cl)NC(=O)c1[c]cccc1 + hydrogen atom, [H]	4.809
C-H	NC(Cl)NC(=O)c1c[c]ccc1 + hydrogen atom, [H]	4.921
C-H	NC(Cl)NC(=O)c1cc[c]cc1 + hydrogen atom, [H]	4.922

NC(F)NC(=O)c1ccccc1

bond	radicals formed	enthalpy of homolysis (eV)
C-N	amino radical, [NH2] + O=C(N[CH]F)c1ccccc1	4.039
C-F	N[CH]NC(=O)c1ccccc1 + fluorine atom, [F]	4.930
C-N	N[CH]F + [NH]C(=O)c1ccccc1	4.232
C-N	[NH]C(N)F + O=[C]c1ccccc1	4.173
C-C	NC(F)N[C]=O + phenyl radical, [c]1ccccc1	4.407
N-H	[NH]C(F)NC(=O)c1ccccc1 + hydrogen atom, [H]	4.554
C-H	N[C](F)NC(=O)c1ccccc1 + hydrogen atom, [H]	4.216
N-H	NC(F)[N]C(=O)c1ccccc1 + hydrogen atom, [H]	4.664
C-H	NC(F)NC(=O)c1[c]cccc1 + hydrogen atom, [H]	4.809
C-H	NC(F)NC(=O)c1c[c]ccc1 + hydrogen atom, [H]	4.898
C-H	NC(F)NC(=O)c1cc[c]cc1 + hydrogen atom, [H]	4.899

NC(NC(=O)c1ccccc1)C(=O)O

bond	radicals formed	enthalpy of homolysis (eV)
C-N	amino radical, [NH2] + O=C(O)[CH]NC(=O)c1ccccc1	3.226
C-N	N[CH]C(=O)O + [NH]C(=O)c1ccccc1	3.449
C-N	[NH]C(N)C(=O)O + O=[C]c1ccccc1	4.257
C-C	NC(N[C]=O)C(=O)O + phenyl radical, [c]1ccccc1	4.472
C-C	N[CH]NC(=O)c1ccccc1 + O=[C]O	3.790
C-O	NC([C]=O)NC(=O)c1ccccc1 + hydroxyl radical, [OH]	4.910
N-H	[NH]C(NC(=O)c1ccccc1)C(=O)O + hydrogen atom, [H]	4.478
C-H	N[C](NC(=O)c1ccccc1)C(=O)O + hydrogen atom, [H]	3.617
N-H	NC([N]C(=O)c1ccccc1)C(=O)O + hydrogen atom, [H]	4.762
C-H	NC(NC(=O)c1[c]cccc1)C(=O)O + hydrogen atom, [H]	4.833
C-H	NC(NC(=O)c1c[c]ccc1)C(=O)O + hydrogen atom, [H]	4.903
C-H	NC(NC(=O)c1cc[c]cc1)C(=O)O + hydrogen atom, [H]	4.898

NC(NC(=O)c1ccccc1)C1CC1

bond	radicals formed	enthalpy of homolysis (eV)
C-N	amino radical, [NH2] + O=C(N[CH]C1CC1)c1ccccc1	3.589
C-N	N[CH]C1CC1 + [NH]C(=O)c1ccccc1	3.959
C-N	[NH]C(N)C1CC1 + O=[C]c1ccccc1	4.237
C-C	NC(N[C]=O)C1CC1 + phenyl radical, [c]1ccccc1	4.378
C-C	N[CH]NC(=O)c1ccccc1 + [CH]1CC1	4.058
N-H	[NH]C(NC(=O)c1ccccc1)C1CC1 + hydrogen atom, [H]	4.455
C-H	N[C](NC(=O)c1ccccc1)C1CC1 + hydrogen atom, [H]	3.908
N-H	NC([N]C(=O)c1ccccc1)C1CC1 + hydrogen atom, [H]	4.590
C-H	NC(NC(=O)c1[c]cccc1)C1CC1 + hydrogen atom, [H]	4.819
C-H	NC(NC(=O)c1c[c]ccc1)C1CC1 + hydrogen atom, [H]	4.889
C-H	NC(NC(=O)c1cc[c]cc1)C1CC1 + hydrogen atom, [H]	4.893
C-H	NC(NC(=O)c1ccccc1)[C]1CC1 + hydrogen atom, [H]	4.649
C-H	NC(NC(=O)c1ccccc1)C1[CH]C1 + hydrogen atom, [H]	4.737

NC(O)NC(=O)c1ccccc1

bond	radicals formed	enthalpy of homolysis (eV)
C-N	amino radical, [NH2] + O=C(N[CH]O)c1ccccc1	3.807
C-O	N[CH]NC(=O)c1ccccc1 + hydroxyl radical, [OH]	4.268
C-N	N[CH]O + [NH]C(=O)c1ccccc1	4.270
C-N	[NH]C(N)O + O=[C]c1ccccc1	4.323
C-C	NC(O)N[C]=O + phenyl radical, [c]1ccccc1	4.456
N-H	[NH]C(O)NC(=O)c1ccccc1 + hydrogen atom, [H]	4.524
C-H	N[C](O)NC(=O)c1ccccc1 + hydrogen atom, [H]	4.004
O-H	NC([O])NC(=O)c1ccccc1 + hydrogen atom, [H]	4.801
N-H	NC(O)[N]C(=O)c1ccccc1 + hydrogen atom, [H]	4.767
C-H	NC(O)NC(=O)c1[c]cccc1 + hydrogen atom, [H]	4.817
C-H	NC(O)NC(=O)c1c[c]ccc1 + hydrogen atom, [H]	4.895
C-H	NC(O)NC(=O)c1cc[c]cc1 + hydrogen atom, [H]	4.897

NC(S)NC(=O)c1ccccc1

bond	radicals formed	enthalpy of homolysis (eV)
C-N	amino radical, [NH2] + O=C(N[CH]S)c1ccccc1	3.502
C-S	N[CH]NC(=O)c1ccccc1 + sulfanyl radical, [SH]	2.957
C-N	N[CH]S + [NH]C(=O)c1ccccc1	3.780
C-N	[NH]C(N)S + O=[C]c1ccccc1	4.160
C-C	NC(S)N[C]=O + phenyl radical, [c]1ccccc1	4.437
N-H	[NH]C(S)NC(=O)c1ccccc1 + hydrogen atom, [H]	4.350
C-H	N[C](S)NC(=O)c1ccccc1 + hydrogen atom, [H]	3.904
S-H	NC([S])NC(=O)c1ccccc1 + hydrogen atom, [H]	3.838
N-H	NC(S)[N]C(=O)c1ccccc1 + hydrogen atom, [H]	4.511
C-H	NC(S)NC(=O)c1[c]cccc1 + hydrogen atom, [H]	4.817
C-H	NC(S)NC(=O)c1c[c]ccc1 + hydrogen atom, [H]	4.899
C-H	NC(S)NC(=O)c1cc[c]cc1 + hydrogen atom, [H]	4.900